# Conformers, calculated (gas phase, atoms numbered as in the SMILES, hydrogens last, ±0.4 kJ/mol)

## N#CN[C@@]12NCCCC[C@@H]1CC[C@@H]2OC(F)(F)F

conformer	shape	ΔE (kJ/mol)
1	C2-N3-C4-N5 -170°; C12-C13-O14-C15 92°; C13-O14-C15-F16 -176°; hydrogen bond N5-H···O14 2.15 Å	0.00
2	C2-N3-C4-N5 -173°; C12-C13-O14-C15 161°; C13-O14-C15-F16 -163°; hydrogen bond N5-H···O14 2.22 Å	2.99
3	C2-N3-C4-N5 48°; C12-C13-O14-C15 96°; C13-O14-C15-F16 -177°; hydrogen bond N5-H···O14 2.14 Å	5.92
4	C2-N3-C4-N5 61°; C12-C13-O14-C15 103°; C13-O14-C15-F16 64°	9.25

## N#CN[C@@]12NCCCC[C@@H]1CC[C@H]2OC(F)(F)F

conformer	shape	ΔE (kJ/mol)
1	C2-N3-C4-N5 -154°; C12-C13-O14-C15 -94°; C13-O14-C15-F16 177°	0.00
2	C2-N3-C4-N5 -86°; C12-C13-O14-C15 -109°; C13-O14-C15-F16 -62°	5.43
3	C2-N3-C4-N5 -155°; C12-C13-O14-C15 -101°; C13-O14-C15-F16 -65°	8.75
4	C2-N3-C4-N5 -162°; C12-C13-O14-C15 -163°; C13-O14-C15-F16 146°	12.92
5	C2-N3-C4-N5 -176°; C12-C13-O14-C15 -97°; C13-O14-C15-F16 -62°	15.18

## N#CN[C@@]12NCCCC[C@H]1CC[C@@H]2OC(F)(F)F

conformer	shape	ΔE (kJ/mol)
1	C2-N3-C4-N5 137°; C12-C13-O14-C15 122°; C13-O14-C15-F16 -60°	0.00
2	C2-N3-C4-N5 -168°; C12-C13-O14-C15 101°; C13-O14-C15-F16 -177°	0.08
3	C2-N3-C4-N5 48°; C12-C13-O14-C15 127°; C13-O14-C15-F16 -63°	2.86
4	C2-N3-C4-N5 51°; C12-C13-O14-C15 101°; C13-O14-C15-F16 -57°	3.60
5	C2-N3-C4-N5 57°; C12-C13-O14-C15 126°; C13-O14-C15-F16 178°	4.20

## N#CN[C@@H]1CC[C@@H](C(F)F)CC[C@@H]1NO

conformer	shape	ΔE (kJ/mol)
1	C2-N3-C4-C5 62°; C6-C7-C8-F9 58°; C12-C13-N14-O15 -170°; C13-N14-O15-H30 -126°; hydrogen bond N3-H···O15 2.22 Å	0.00
2	C2-N3-C4-C5 -63°; C6-C7-C8-F9 65°; C12-C13-N14-O15 161°; C13-N14-O15-H30 131°	1.94
3	C2-N3-C4-C5 -32°; C6-C7-C8-F9 58°; C12-C13-N14-O15 -168°; C13-N14-O15-H30 -127°; hydrogen bond N3-H···O15 2.15 Å	4.75
4	C2-N3-C4-C5 -171°; C6-C7-C8-F9 -56°; C12-C13-N14-O15 -82°; C13-N14-O15-H30 130°; hydrogen bond N3-H···O15 2.27 Å	6.71
5	C2-N3-C4-C5 59°; C6-C7-C8-F9 64°; C12-C13-N14-O15 64°; C13-N14-O15-H30 124°	8.68

## N#CN[C@@H]1CC[C@H](C(F)F)CC[C@H]1NO

conformer	shape	ΔE (kJ/mol)
1	C2-N3-C4-C5 -63°; C6-C7-C8-F9 60°; C12-C13-N14-O15 50°; C13-N14-O15-H30 129°	0.00
2	C2-N3-C4-C5 -68°; C6-C7-C8-F9 171°; C12-C13-N14-O15 55°; C13-N14-O15-H30 130°	1.20
3	C2-N3-C4-C5 46°; C6-C7-C8-F9 -66°; C12-C13-N14-O15 48°; C13-N14-O15-H30 132°	3.36
4	C2-N3-C4-C5 -66°; C6-C7-C8-F9 60°; C12-C13-N14-O15 -76°; C13-N14-O15-H30 130°	4.37
5	C2-N3-C4-C5 44°; C6-C7-C8-F9 -65°; C12-C13-N14-O15 53°; C13-N14-O15-H30 133°	9.30

## N#CN[C@@H]1c2ccccc2CC[C@H]1C(F)(F)F

conformer	shape	ΔE (kJ/mol)
1	C2-N3-C4-C5 61°; C12-C13-C14-F15 59°	0.00
2	C2-N3-C4-C5 -167°; C12-C13-C14-F15 72°	3.63
3	C2-N3-C4-C5 62°; C12-C13-C14-F15 -59°	7.82
4	C2-N3-C4-C5 -84°; C12-C13-C14-F15 -171°	9.08
5	C2-N3-C4-C5 -95°; C12-C13-C14-F15 -61°	9.92